## Computed reaction enthalpies from bond strengths (gas phase, 298.15 K, bond dissociation enthalpies in kJ/mol, ±2 kJ/mol)

O=CCOC(F)(F)F + hydrogen sulfide, S → O=CS + COC(F)(F)F: ΔH -13 kJ/mol
  broken: C-C in O=CCOC(F)(F)F 338, S-H in hydrogen sulfide, S 380
  formed: C-S in O=CS 309, C-H in COC(F)(F)F 422